# Electron affinities of radicals, calculated (gas phase, 298.15 K, ±2 kJ/mol)

radical,anion,electron affinity (kJ/mol)
O=C[CH]C=CCC(=O)O,O=C[CH-]C=CCC(=O)O,262
O=CCC=C[CH]C(=O)O,O=CCC=C[CH-]C(=O)O,204
[O]C(=O)CC=CCC=O,O=CCC=CCC(=O)[O-],365